**Acidities (calculated, isolated molecules, 298.15 K, machine-learned potential, ±0.5 kcal/mol)**

CS(=O)(=O)CNC(=O)OCc1ccccc1

| ion formed | atom | deprotonation enthalpy (kcal/mol) |
| --- | --- | --- |
| CS(=O)(=O)C[N-]C(=O)OCc1ccccc1 | N | 341.7 |
| [CH2-]S(=O)(=O)CNC(=O)OCc1ccccc1 | C | 360.8 |
| CS(=O)(=O)[CH-]NC(=O)OCc1ccccc1 | C | 361.1 |

CS(=O)(=O)COC(=O)NCC#N

| ion formed | atom | deprotonation enthalpy (kcal/mol) |
| --- | --- | --- |
| CS(=O)(=O)COC(=O)[N-]CC#N | N | 330.2 |
| CS(=O)(=O)COC(=O)N[CH-]C#N | C | 352.6 |
| [CH2-]S(=O)(=O)COC(=O)NCC#N | C | 353.6 |
| CS(=O)(=O)[CH-]OC(=O)NCC#N | C | 359.3 |

CS(=O)(=O)COC(=O)NCC(=O)O

| ion formed | atom | deprotonation enthalpy (kcal/mol) |
| --- | --- | --- |
| CS(=O)(=O)COC(=O)NCC(=O)[O-] | O | 325.3 |
| CS(=O)(=O)COC(=O)[N-]CC(=O)O | N | 327.8 |
| CS(=O)(=O)COC(=O)N[CH-]C(=O)O | C | 348.5 |
| [CH2-]S(=O)(=O)COC(=O)NCC(=O)O | C | 355.0 |
| CS(=O)(=O)[CH-]OC(=O)NCC(=O)O | C | 357.3 |

CS(=O)(=O)COC(=O)NCC1CC1

| ion formed | atom | deprotonation enthalpy (kcal/mol) |
| --- | --- | --- |
| CS(=O)(=O)COC(=O)[N-]CC1CC1 | N | 343.8 |
| [CH2-]S(=O)(=O)COC(=O)NCC1CC1 | C | 363.1 |
| CS(=O)(=O)[CH-]OC(=O)NCC1CC1 | C | 365.4 |

CS(=O)(=O)COC(=O)NCCN

| ion formed | atom | deprotonation enthalpy (kcal/mol) |
| --- | --- | --- |
| CS(=O)(=O)COC(=O)[N-]CCN | N | 341.1 |
| [CH2-]S(=O)(=O)COC(=O)NCCN | C | 355.7 |
| CS(=O)(=O)[CH-]OC(=O)NCCN | C | 364.9 |

CS(=O)(=O)COC(=O)NCCO

| ion formed | atom | deprotonation enthalpy (kcal/mol) |
| --- | --- | --- |
| CS(=O)(=O)COC(=O)[N-]CCO | N | 338.6 |
| [CH2-]S(=O)(=O)COC(=O)NCCO | C | 352.7 |
| CS(=O)(=O)[CH-]OC(=O)NCCO | C | 357.0 |

CS(=O)(=O)COC(=O)NCF

| ion formed | atom | deprotonation enthalpy (kcal/mol) |
| --- | --- | --- |
| CS(=O)(=O)COC(=O)[N-]CF | N | 337.5 |
| [CH2-]S(=O)(=O)COC(=O)NCF | C | 358.2 |
| CS(=O)(=O)[CH-]OC(=O)NCF | C | 361.9 |

CS(=O)(=O)COC(=O)NCN

| ion formed | atom | deprotonation enthalpy (kcal/mol) |
| --- | --- | --- |
| CS(=O)(=O)COC(=O)[N-]CN | N | 341.6 |
| [CH2-]S(=O)(=O)COC(=O)NCN | C | 358.0 |
| CS(=O)(=O)[CH-]OC(=O)NCN | C | 362.4 |